## Computed isomers (gas phase, 298.15 K)

### C7H7NO4 (±0.2 kcal/mol)

| isomer | enthalpy above the lowest of these (kcal/mol) |
| --- | --- |
| CC(=O)O/C(O)=C\C(=O)CC#N | 7.2 |
| CC(=O)O/C(O)=C/C(=O)CC#N | 0.0 |

### C13H10O (±0.6 kcal/mol)

| isomer | enthalpy above the lowest of these (kcal/mol) |
| --- | --- |
| C#Cc1cc2ccc(C3CC3)cc2o1 | 64.9 |
| C#Cc1ccc2cc(C3CC3)oc2c1 | 62.0 |
| C#Cc1cocc1Cc1ccccc1 | 53.9 |
| C#Cc1occc1Cc1ccccc1 | 53.9 |
| C#Cc1ccc(Cc2ccccc2)o1 | 52.3 |
| C#CCc1ccc(-c2ccccc2)o1 | 50.7 |
| C#Cc1ccc(-c2ccc(C)cc2)o1 | 47.7 |
| CC#Cc1cccc(-c2ccco2)c1 | 45.9 |
| O=Cc1ccccc1-c1ccccc1 | 2.9 |
| O=Cc1cccc(-c2ccccc2)c1 | 0.8 |
| O=Cc1ccc(-c2ccccc2)cc1 | 0.6 |
| O=C(c1ccccc1)c1ccccc1 | 0.0 |

### C11H19N (±0.2 kcal/mol)

| isomer | enthalpy above the lowest of these (kcal/mol) |
| --- | --- |
| CN(/C=C\C1CC1)CC1CCC1 | 4.0 |
| CN(/C=C/C1CC1)CC1CCC1 | 0.0 |

### C8H17NO2 (±0.2 kcal/mol)

| isomer | enthalpy above the lowest of these (kcal/mol) |
| --- | --- |
| C=C(C)C[C@@H](O)[C@H](O)N(C)C | 0.6 |
| C=C(C)C[C@@H](O)[C@@H](O)N(C)C | 0.0 |